**Bonds broken and formed (calculated, isolated molecules, 298.15 K, bond dissociation enthalpies in kJ/mol, machine-learned potential, ±2 kJ/mol)**

CC(=O)NCOCCF + N → NCOCCF + CC(N)=O; broken C-N in CC(=O)NCOCCF 403.4, N-H in N 448.6; formed C-N in NCOCCF 369.1, N-H in CC(N)=O 466.9; ΔH 852.0 - 836.0 = 16.0 kJ/mol

COC(C)OC(C)=O + S → CS + CC(=O)OC(C)O; broken C-O in COC(C)OC(C)=O 351.0, S-H in S 380.5; formed C-S in CS 311.1, O-H in CC(=O)OC(C)O 455.6; ΔH 731.5 - 766.7 = -35.2 kJ/mol